# Dissociation curves, calculated (isolated molecules, molecules kept rigid in the shapes that they have in contact, zero with the same shapes far apart, machine-learned potential, ±0.1 kcal/mol)

## COC[C@@H](O)Cl and Clc1ccccc1 (chlorobenzene), H···Cl

distance (Å),energy (kcal/mol)
2.12,-2.4
2.32,-5.1
2.52,-5.6
2.72,-5.3
2.92,-4.7
3.22,-3.6
3.52,-2.7
4.02,-1.6
4.52,-1.0
5.52,-0.4
6.52,-0.2
8.52,-0.1

## C#CCSC and c1ccoc1 (furan), S···C

distance (Å),energy (kcal/mol)
3.32,-1.7
3.52,-3.5
3.72,-3.9
3.92,-3.7
4.12,-3.2
4.42,-2.5
4.72,-1.8
5.22,-1.1
5.72,-0.7
6.72,-0.3
7.72,-0.1
9.72,0.0

## NCCN=C=O and C=O (formaldehyde), N···C

distance (Å),energy (kcal/mol)
2.40,-2.7
2.60,-4.7
2.80,-5.1
3.00,-4.9
3.20,-4.3
3.50,-3.4
3.80,-2.6
4.30,-1.6
4.80,-1.0
5.80,-0.5
6.80,-0.2
8.80,-0.1

## O=CC1=CCC1 and CS (methanethiol), C···S

distance (Å),energy (kcal/mol)
3.09,-1.9
3.29,-3.5
3.49,-3.9
3.69,-3.7
3.89,-3.3
4.19,-2.6
4.49,-2.0
4.99,-1.3
5.49,-0.8
6.49,-0.4
7.49,-0.2
9.49,-0.1

## c1cc[nH]c1 (pyrrole) and O=S=O (sulfur dioxide), C···S

distance (Å),energy (kcal/mol)
2.83,-3.0
3.03,-5.2
3.23,-5.8
3.43,-5.4
3.63,-4.8
3.93,-3.7
4.23,-2.8
4.73,-1.8
5.23,-1.1
6.23,-0.5
7.23,-0.2
9.23,-0.1

## O=C1CC1 and C (methane), C···C

distance (Å),energy (kcal/mol)
3.13,-0.4
3.33,-1.2
3.53,-1.3
3.73,-1.2
3.93,-1.1
4.23,-0.8
4.53,-0.6
5.03,-0.3
5.53,-0.2
6.53,-0.1
7.53,0.0
9.53,0.0